**Proton affinities (computed, gas phase, 298.15 K, from a machine-learned potential, ±0.5 kcal/mol)**

**OB(O)c1cncs1**

ion formed,atom,proton affinity (kcal/mol)
OB(O)c1c[nH+]cs1,N,220.6
OB([OH2+])c1cncs1,O,177.1

**OCCc1cncs1**

ion formed,atom,proton affinity (kcal/mol)
OCCc1c[nH+]cs1,N,223.9
[OH2+]CCc1cncs1,O,188.3